**Electron affinities of radicals (calculated, isolated molecules, 298.15 K, ±0.6 kcal/mol)**

radical	anion	electron affinity (kcal/mol)
[O]B(O)C=C(O)Cc1ccc(F)cc1	[O-]B(O)C=C(O)Cc1ccc(F)cc1	80.2
[O]C(=CB(O)O)Cc1ccc(F)cc1	[O-]C(=CB(O)O)Cc1ccc(F)cc1	71.4